Bond strengths (calculated, isolated molecules, 298.15 K, ±1.9 kJ/mol)

CSC=CC1CC1:

bond: radicals formed; bond dissociation enthalpy (kJ/mol)
C-S: [CH3] + [S]C=CC1CC1; 271
C-S: C[S] + [CH]=CC1CC1; 352
C-H: CSC=C[C]1CC1 + [H]; 382
C-H: [CH2]SC=CC1CC1 + [H]; 386
C-H: CS[C]=CC1CC1 + [H]; 429
C-H: CSC=[C]C1CC1 + [H]; 444
C-H: CSC=CC1[CH]C1 + [H]; 450
C-C: [CH]=CSC + [CH]1CC1; 461

FC(F)(F)C=CC1CC1:

C-H: FC(F)(F)C=C[C]1CC1 + [H]; 398
C-H: FC(F)(F)C=CC1[CH]C1 + [H]; 452
C-H: FC(F)(F)C=[C]C1CC1 + [H]; 455
C-C: F[C](F)F + [CH]=CC1CC1; 458
C-C: [CH]=CC(F)(F)F + [CH]1CC1; 471
C-H: FC(F)(F)[C]=CC1CC1 + [H]; 476
C-F: [F] + F[C](F)C=CC1CC1; 486

FC1CC1C=CCCl:

C-Cl: [CH2]C=CC1CC1F + [Cl]; 289
C-H: FC1CC1C=C[CH]Cl + [H]; 351
C-H: FC1C[C]1C=CCCl + [H]; 401
C-C: [CH]=CC1CC1F + [CH2]Cl; 417
C-H: F[C]1CC1C=CCCl + [H]; 446
C-H: FC1CC1[C]=CCCl + [H]; 450
C-H: FC1CC1C=[C]CCl + [H]; 459
C-H: FC1[CH]C1C=CCCl + [H]; 462
C-C: FC1[CH]C1 + [CH]=CCCl; 464
C-F: [F] + ClCC=CC1[CH]C1; 499